**Calculated heats of reaction (isolated molecules, 298.15 K, machine-learned potential, ±2 kJ/mol)**

{"reaction": "CCCNCBr + ammonia, N → CCCNCN + hydrogen bromide, Br", "heat_of_reaction_kj_per_mol": 34.4, "gibbs_energy_of_reaction_kj_per_mol": 36.1}
{"reaction": "CCCNCBr + methane, C → ethane, CC + CCNCBr", "heat_of_reaction_kj_per_mol": 10.2, "gibbs_energy_of_reaction_kj_per_mol": 6.4}
{"reaction": "CCCNCBr + hydrogen chloride, Cl → CCCNCCl + hydrogen bromide, Br", "heat_of_reaction_kj_per_mol": 10.8, "gibbs_energy_of_reaction_kj_per_mol": 9.9}
{"reaction": "CCCNCBr + methane, C → propane, CCC + CNCBr", "heat_of_reaction_kj_per_mol": 18.1, "gibbs_energy_of_reaction_kj_per_mol": 11.6}
{"reaction": "CCCNCC + chlorine, ClCl → CCCNC(C)Cl + hydrogen chloride, Cl", "heat_of_reaction_kj_per_mol": -156.4, "gibbs_energy_of_reaction_kj_per_mol": -153.8}
{"reaction": "CCCNCC + methane, C → propane, CCC + CCNC", "heat_of_reaction_kj_per_mol": 18.4, "gibbs_energy_of_reaction_kj_per_mol": 12.9}
{"reaction": "CCCNCC + chlorine, ClCl → CCNCC(C)Cl + hydrogen chloride, Cl", "heat_of_reaction_kj_per_mol": -137.8, "gibbs_energy_of_reaction_kj_per_mol": -134.2}
{"reaction": "CCCNCC(=O)O + methane, C → ethane, CC + CCNCC(=O)O", "heat_of_reaction_kj_per_mol": 10.9, "gibbs_energy_of_reaction_kj_per_mol": 8.0}
{"reaction": "CCCNCC(=O)O + chlorine, ClCl → O=C(O)CNCCCCl + hydrogen chloride, Cl", "heat_of_reaction_kj_per_mol": -117.1, "gibbs_energy_of_reaction_kj_per_mol": -116.7}
{"reaction": "CCCNCC(=O)O + methanol, CO → CCCNCC(=O)OC + water, O", "heat_of_reaction_kj_per_mol": -19.7, "gibbs_energy_of_reaction_kj_per_mol": -15.1}
{"reaction": "CCCNCC(=O)O + methane, C → propane, CCC + CNCC(=O)O", "heat_of_reaction_kj_per_mol": 19.7, "gibbs_energy_of_reaction_kj_per_mol": 13.9}
{"reaction": "CCCNCC(=O)OC + water, O → CCCNCC(=O)O + methanol, CO", "heat_of_reaction_kj_per_mol": 19.7, "gibbs_energy_of_reaction_kj_per_mol": 15.1}
{"reaction": "CCCNCC(=O)OC + chlorine, ClCl → CCC(Cl)NCC(=O)OC + hydrogen chloride, Cl", "heat_of_reaction_kj_per_mol": -153.6, "gibbs_energy_of_reaction_kj_per_mol": -151.0}
{"reaction": "CCCNCC(=O)OC + methane, C → CCCNC + methyl acetate, COC(C)=O", "heat_of_reaction_kj_per_mol": 16.0, "gibbs_energy_of_reaction_kj_per_mol": 3.5}
{"reaction": "CCCNCC(=O)OC + chlorine, ClCl → CCCNCC(=O)OCCl + hydrogen chloride, Cl", "heat_of_reaction_kj_per_mol": -115.6, "gibbs_energy_of_reaction_kj_per_mol": -112.7}